**Enthalpies of isomers (calculated, gas phase, 298.15 K)**

C7H10S (±0.016 eV):

isomer	ΔH relative to the lowest isomer listed (eV)
SC=C=CC1CCC1	0.494
C=C(C)C=C=CSC	0.000

C12H13ClO2 (±0.011 eV):

isomer	ΔH relative to the lowest isomer listed (eV)
C=C[C@H](O/C=C\OC)c1ccc(Cl)cc1	0.000
C=C[C@H](O/C=C/OC)c1ccc(Cl)cc1	0.025

C11H13FN2O6S3 (±0.014 eV):

isomer	ΔH relative to the lowest isomer listed (eV)
COC(=O)[C@H](O[C@H](C)OC(=O)[C@]1(S)SSC[C@@H]1F)c1conn1	0.075
COC(=O)[C@H](O[C@H](C)OC(=O)[C@]1(S)SSC[C@H]1F)c1conn1	0.000
COC(=O)[C@H](O[C@H](C)OC(=O)[C@@]1(S)SSC[C@H]1F)c1conn1	0.106
COC(=O)[C@H](O[C@@H](C)OC(=O)[C@]1(S)SSC[C@H]1F)c1conn1	0.039

C11H17N3O3S (±0.03 eV):

isomer	ΔH relative to the lowest isomer listed (eV)
CO[C@H]1CSCC[C@H]1CCOC(=O)c1ncn[nH]1	0.715
CCOCO[C@H]1SCC[C@H]1NC(=O)c1c[nH]cn1	0.136
CC(=O)NC[C@H](C)c1ncc(C)nc1S(C)(=O)=O	0.000
C=CC(=O)[C@H]1CCO[C@H]2[C@@H]1[C@H](N)SCN2/C=N/O	2.780

C10H13N (±0.009 eV):

isomer	ΔH relative to the lowest isomer listed (eV)
Cc1ccc(/C=C/CN)cc1	0.000
Cc1ccc(/C=C\CN)cc1	0.088

C6H11ClO2 (±0.008 eV):

isomer	ΔH relative to the lowest isomer listed (eV)
OCC/C=C\[C@H](O)CCl	0.049
OCC/C=C/[C@H](O)CCl	0.000

C16H28F3NO2 (±0.014 eV):

isomer	ΔH relative to the lowest isomer listed (eV)
CC(C)(C)[C@H]1OCCNC[C@H]1CC1(OC(F)(F)F)CCCC1	0.132
CC(C)(C)[C@H]1OCCNC[C@@H]1CC1(OC(F)(F)F)CCCC1	0.000

C6H10O (±0.007 eV):

isomer	ΔH relative to the lowest isomer listed (eV)
C=C(C)[C@H]1C[C@H]1O	0.016
C=C(C)[C@H]1C[C@@H]1O	0.000